Bonds broken and formed, calculated (isolated molecules, 298.15 K, bond dissociation enthalpies in kJ/mol, from a machine-learned potential, ±2 kJ/mol)

CC(C)C1CC(=O)N(Br)C1 + OO (hydrogen peroxide) -> CC(O)C1CC(=O)N(Br)C1 + CO (methanol); broken C-C in CC(C)C1CC(=O)N(Br)C1 372.2, O-O in OO (hydrogen peroxide) 209.5; formed C-O in CC(O)C1CC(=O)N(Br)C1 402.1, C-O in CO (methanol) 384.1; ΔH 581.7 - 786.2 = -204.5 kJ/mol

CCc1coc(C(C)=O)n1 + [H][H] (hydrogen) -> CCc1cocn1 + CC=O (acetaldehyde); broken C-C in CCc1coc(C(C)=O)n1 430.8, H-H in [H][H] (hydrogen) 435.4; formed C-H in CCc1cocn1 495.7, C-H in CC=O (acetaldehyde) 372.9; ΔH 866.2 - 868.6 = -2.4 kJ/mol